# Tautomeric equilibria, computed (gas phase, 298.15 K, ±0.5 kcal/mol)

tautomer A	tautomer B	ΔH (A to B) (kcal/mol)	ΔG (A to B) (kcal/mol)
C=CC=C(O)OOC	C=CCC(=O)OOC	-16.8	-16.6
OC(O)=C1C=CC(=S)C=N1	O=C(O)c1ccc(S)cn1	-26.5	-27.0
O=C(O)C1=NCC(=S)C=C1	O=C(O)c1ccc(S)cn1	-25.9	-25.9
O=C(O)C1C=CC(=S)C=N1	O=C(O)c1ccc(S)cn1	-28.2	-28.4
CNC1=CC=CCC1=S	CNc1ccccc1S	-22.1	-21.5
C=C(O)OC(O)=COC(F)(F)F	CC(=O)OC(=O)COC(F)(F)F	-42.5	-42.5
C=C(O)OC(=O)COC(F)(F)F	CC(=O)OC(=O)COC(F)(F)F	-19.9	-20.7
CC(=O)OC(O)=COC(F)(F)F	CC(=O)OC(=O)COC(F)(F)F	-17.9	-17.7
C=CC1CC=C(O)C(OC(=C)O)C1	C=CC1CCC(=O)C(OC(C)=O)C1	-36.1	-36.5
C=CC1CC=C(O)C(OC(C)=O)C1	C=CC1CCC(=O)C(OC(C)=O)C1	-7.5	-8.1
C=CC1CCC(O)=C(OC(C)=O)C1	C=CC1CCC(=O)C(OC(C)=O)C1	-9.2	-9.3
C=CC1CCC(=O)C(OC(=C)O)C1	C=CC1CCC(=O)C(OC(C)=O)C1	-26.4	-27.3
C=CCC=COC(C=C)CC(=C)O	C=CCC=COC(C=C)CC(C)=O	-12.0	-12.9
C=CCC=COC(C=C)C=C(C)O	C=CCC=COC(C=C)CC(C)=O	-11.3	-11.5